**Isomers of C8H17N (calculated, isolated molecules, 298.15 K, machine-learned potential, ±0.8 kJ/mol)**

{"isomer": "C[C@H]1CC[C@H](N(C)C)C1", "enthalpy_above_the_lowest_of_these_kj_per_mol": 0.8}
{"isomer": "C[C@H]1CC[C@@H](N(C)C)C1", "enthalpy_above_the_lowest_of_these_kj_per_mol": 0.0}